**Reaction enthalpies from bond strengths (computed, isolated molecules, 298.15 K, bond dissociation enthalpies in kcal/mol, ±0.6 kcal/mol)**

ClCOc1ccccc1 + C → Cc1ccc(OCCl)cc1 + [H][H]: ΔH 10.4 kcal/mol
  broken: C-H in ClCOc1ccccc1 113.7, C-H in C 104.7
  formed: C-C in Cc1ccc(OCCl)cc1 103.9, H-H in [H][H] 104.1

COC(=O)CNC(=O)CO[N+](=O)[O-] + ClCl → O=C(CO[N+](=O)[O-])NCCl + COC(=O)Cl: ΔH -19.3 kcal/mol
  broken: C-C in COC(=O)CNC(=O)CO[N+](=O)[O-] 86.9, Cl-Cl in ClCl 57.8
  formed: C-Cl in O=C(CO[N+](=O)[O-])NCCl 78.0, C-Cl in COC(=O)Cl 86.0

O=C(O)NC(=O)Nc1ccco1 + F → Fc1ccco1 + NC(=O)NC(=O)O: ΔH 10.5 kcal/mol
  broken: C-N in O=C(O)NC(=O)Nc1ccco1 119.0, F-H in F 136.3
  formed: C-F in Fc1ccco1 130.6, N-H in NC(=O)NC(=O)O 114.2